## Bond dissociation enthalpies, computed (gas phase, 298.15 K, some bonds left out, ±0.5 kcal/mol)

### NC(=O)C1(Br)CCC1Cl

{"bond": "C-N", "radicals_formed": "[NH2] + O=[C]C1(Br)CCC1Cl", "bond_dissociation_enthalpy_kcal_per_mol": 100.4}
{"bond": "C-C", "radicals_formed": "N[C]=O + ClC1CC[C]1Br", "bond_dissociation_enthalpy_kcal_per_mol": 84.9}
{"bond": "C-Br", "radicals_formed": "NC(=O)[C]1CCC1Cl + [Br]", "bond_dissociation_enthalpy_kcal_per_mol": 64.4}
{"bond": "C-Cl", "radicals_formed": "NC(=O)C1(Br)[CH]CC1 + [Cl]", "bond_dissociation_enthalpy_kcal_per_mol": 83.6}
{"bond": "N-H", "radicals_formed": "[NH]C(=O)C1(Br)CCC1Cl + [H]", "bond_dissociation_enthalpy_kcal_per_mol": 114.2}
{"bond": "C-H", "radicals_formed": "NC(=O)C1(Br)[CH]CC1Cl + [H]", "bond_dissociation_enthalpy_kcal_per_mol": 100.5}
{"bond": "C-H", "radicals_formed": "NC(=O)C1(Br)C[CH]C1Cl + [H]", "bond_dissociation_enthalpy_kcal_per_mol": 102.2}
{"bond": "C-H", "radicals_formed": "NC(=O)C1(Br)CC[C]1Cl + [H]", "bond_dissociation_enthalpy_kcal_per_mol": 95.0}

### CSN1CCOC(Br)C1

{"bond": "C-S", "radicals_formed": "[CH3] + [S]N1CCOC(Br)C1", "bond_dissociation_enthalpy_kcal_per_mol": 55.8}
{"bond": "N-S", "radicals_formed": "C[S] + BrC1C[N]CCO1", "bond_dissociation_enthalpy_kcal_per_mol": 59.2}
{"bond": "C-Br", "radicals_formed": "CSN1C[CH]OCC1 + [Br]", "bond_dissociation_enthalpy_kcal_per_mol": 67.2}
{"bond": "C-H", "radicals_formed": "[CH2]SN1CCOC(Br)C1 + [H]", "bond_dissociation_enthalpy_kcal_per_mol": 93.3}
{"bond": "C-H", "radicals_formed": "CSN1[CH]COC(Br)C1 + [H]", "bond_dissociation_enthalpy_kcal_per_mol": 93.9}
{"bond": "C-H", "radicals_formed": "CSN1C[CH]OC(Br)C1 + [H]", "bond_dissociation_enthalpy_kcal_per_mol": 98.0}
{"bond": "C-H", "radicals_formed": "CSN1CCO[C](Br)C1 + [H]", "bond_dissociation_enthalpy_kcal_per_mol": 94.8}

### CC(C)N1CCC(O)C1

{"bond": "C-C", "radicals_formed": "[CH3] + C[CH]N1CCC(O)C1", "bond_dissociation_enthalpy_kcal_per_mol": 82.5}
{"bond": "C-N", "radicals_formed": "C[CH]C + OC1CC[N]C1", "bond_dissociation_enthalpy_kcal_per_mol": 78.6}
{"bond": "C-O", "radicals_formed": "CC(C)N1C[CH]CC1 + [OH]", "bond_dissociation_enthalpy_kcal_per_mol": 94.9}
{"bond": "C-H", "radicals_formed": "[CH2]C(C)N1CCC(O)C1 + [H]", "bond_dissociation_enthalpy_kcal_per_mol": 101.9}
{"bond": "C-H", "radicals_formed": "C[C](C)N1CCC(O)C1 + [H]", "bond_dissociation_enthalpy_kcal_per_mol": 91.9}
{"bond": "C-H", "radicals_formed": "CC(C)N1[CH]CC(O)C1 + [H]", "bond_dissociation_enthalpy_kcal_per_mol": 91.4}
{"bond": "C-H", "radicals_formed": "CC(C)N1C[CH]C(O)C1 + [H]", "bond_dissociation_enthalpy_kcal_per_mol": 98.3}
{"bond": "C-H", "radicals_formed": "CC(C)N1CC[C](O)C1 + [H]", "bond_dissociation_enthalpy_kcal_per_mol": 96.1}
{"bond": "O-H", "radicals_formed": "CC(C)N1CCC([O])C1 + [H]", "bond_dissociation_enthalpy_kcal_per_mol": 106.6}
{"bond": "C-H", "radicals_formed": "CC(C)N1[CH]C(O)CC1 + [H]", "bond_dissociation_enthalpy_kcal_per_mol": 90.0}

### CC(=O)NCN=CCC(=O)O

{"bond": "C-C", "radicals_formed": "[CH3] + O=[C]NCN=CCC(=O)O", "bond_dissociation_enthalpy_kcal_per_mol": 90.1}
{"bond": "C-N", "radicals_formed": "C[C]=O + [NH]CN=CCC(=O)O", "bond_dissociation_enthalpy_kcal_per_mol": 97.9}
{"bond": "C-N", "radicals_formed": "CC([NH])=O + [CH2]N=CCC(=O)O", "bond_dissociation_enthalpy_kcal_per_mol": 87.1}
{"bond": "C-N", "radicals_formed": "[CH2]NC(C)=O + [N]=CCC(=O)O", "bond_dissociation_enthalpy_kcal_per_mol": 72.7}
{"bond": "C-C", "radicals_formed": "[CH]=NCNC(C)=O + [CH2]C(=O)O", "bond_dissociation_enthalpy_kcal_per_mol": 89.3}
{"bond": "C-C", "radicals_formed": "[CH2]C=NCNC(C)=O + O=[C]O", "bond_dissociation_enthalpy_kcal_per_mol": 82.6}
{"bond": "C-O", "radicals_formed": "CC(=O)NCN=CC[C]=O + [OH]", "bond_dissociation_enthalpy_kcal_per_mol": 111.9}
{"bond": "C-H", "radicals_formed": "[CH2]C(=O)NCN=CCC(=O)O + [H]", "bond_dissociation_enthalpy_kcal_per_mol": 98.5}
{"bond": "N-H", "radicals_formed": "CC(=O)[N]CN=CCC(=O)O + [H]", "bond_dissociation_enthalpy_kcal_per_mol": 109.9}
{"bond": "C-H", "radicals_formed": "CC(=O)N[CH]N=CCC(=O)O + [H]", "bond_dissociation_enthalpy_kcal_per_mol": 81.3}
{"bond": "C-H", "radicals_formed": "CC(=O)NCN=[C]CC(=O)O + [H]", "bond_dissociation_enthalpy_kcal_per_mol": 100.4}
{"bond": "C-H", "radicals_formed": "CC(=O)NCN=C[CH]C(=O)O + [H]", "bond_dissociation_enthalpy_kcal_per_mol": 86.9}
{"bond": "O-H", "radicals_formed": "CC(=O)NCN=CCC([O])=O + [H]", "bond_dissociation_enthalpy_kcal_per_mol": 111.6}

### C=Cc1cccc(OCSC)c1

{"bond": "C-C", "radicals_formed": "[CH]=C + CSCOc1c[c]ccc1", "bond_dissociation_enthalpy_kcal_per_mol": 116.0}
{"bond": "C-O", "radicals_formed": "C=Cc1c[c]ccc1 + CSC[O]", "bond_dissociation_enthalpy_kcal_per_mol": 99.8}
{"bond": "C-O", "radicals_formed": "C=Cc1cccc([O])c1 + [CH2]SC", "bond_dissociation_enthalpy_kcal_per_mol": 59.9}
{"bond": "C-S", "radicals_formed": "[CH2]Oc1cccc(C=C)c1 + C[S]", "bond_dissociation_enthalpy_kcal_per_mol": 71.2}
{"bond": "C-S", "radicals_formed": "C=Cc1cccc(OC[S])c1 + [CH3]", "bond_dissociation_enthalpy_kcal_per_mol": 74.3}
{"bond": "C-H", "radicals_formed": "[CH]=Cc1cccc(OCSC)c1 + [H]", "bond_dissociation_enthalpy_kcal_per_mol": 112.0}
{"bond": "C-H", "radicals_formed": "C=[C]c1cccc(OCSC)c1 + [H]", "bond_dissociation_enthalpy_kcal_per_mol": 103.5}
{"bond": "C-H", "radicals_formed": "C=Cc1[c]ccc(OCSC)c1 + [H]", "bond_dissociation_enthalpy_kcal_per_mol": 113.4}
{"bond": "C-H", "radicals_formed": "C=Cc1c[c]cc(OCSC)c1 + [H]", "bond_dissociation_enthalpy_kcal_per_mol": 112.7}
{"bond": "C-H", "radicals_formed": "C=Cc1cc[c]c(OCSC)c1 + [H]", "bond_dissociation_enthalpy_kcal_per_mol": 112.6}
{"bond": "C-H", "radicals_formed": "C=Cc1cccc(O[CH]SC)c1 + [H]", "bond_dissociation_enthalpy_kcal_per_mol": 93.4}
{"bond": "C-H", "radicals_formed": "[CH2]SCOc1cccc(C=C)c1 + [H]", "bond_dissociation_enthalpy_kcal_per_mol": 94.9}
{"bond": "C-H", "radicals_formed": "C=Cc1[c]c(OCSC)ccc1 + [H]", "bond_dissociation_enthalpy_kcal_per_mol": 111.4}

### CN=CCCF

{"bond": "C-N", "radicals_formed": "[CH3] + [N]=CCCF", "bond_dissociation_enthalpy_kcal_per_mol": 74.1}
{"bond": "C-C", "radicals_formed": "[CH]=NC + [CH2]CF", "bond_dissociation_enthalpy_kcal_per_mol": 89.8}
{"bond": "C-C", "radicals_formed": "[CH2]C=NC + [CH2]F", "bond_dissociation_enthalpy_kcal_per_mol": 79.9}
{"bond": "C-F", "radicals_formed": "[CH2]CC=NC + [F]", "bond_dissociation_enthalpy_kcal_per_mol": 112.7}
{"bond": "C-H", "radicals_formed": "[CH2]N=CCCF + [H]", "bond_dissociation_enthalpy_kcal_per_mol": 88.3}
{"bond": "C-H", "radicals_formed": "CN=[C]CCF + [H]", "bond_dissociation_enthalpy_kcal_per_mol": 96.0}
{"bond": "C-H", "radicals_formed": "CN=C[CH]CF + [H]", "bond_dissociation_enthalpy_kcal_per_mol": 88.1}
{"bond": "C-H", "radicals_formed": "CN=CC[CH]F + [H]", "bond_dissociation_enthalpy_kcal_per_mol": 99.6}

### COCOC(=O)C(N)OC

{"bond": "C-O", "radicals_formed": "[CH3] + COC(N)C(=O)OC[O]", "bond_dissociation_enthalpy_kcal_per_mol": 82.4}
{"bond": "C-O", "radicals_formed": "C[O] + [CH2]OC(=O)C(N)OC", "bond_dissociation_enthalpy_kcal_per_mol": 88.8}
{"bond": "C-O", "radicals_formed": "[CH2]OC + COC(N)C([O])=O", "bond_dissociation_enthalpy_kcal_per_mol": 90.1}
{"bond": "C-O", "radicals_formed": "COC[O] + COC(N)[C]=O", "bond_dissociation_enthalpy_kcal_per_mol": 95.3}
{"bond": "C-C", "radicals_formed": "COCO[C]=O + CO[CH]N", "bond_dissociation_enthalpy_kcal_per_mol": 84.4}
{"bond": "C-N", "radicals_formed": "CO[CH]C(=O)OCOC + [NH2]", "bond_dissociation_enthalpy_kcal_per_mol": 79.2}
{"bond": "C-O", "radicals_formed": "COCOC(=O)[CH]N + C[O]", "bond_dissociation_enthalpy_kcal_per_mol": 69.0}
{"bond": "C-O", "radicals_formed": "COCOC(=O)C(N)[O] + [CH3]", "bond_dissociation_enthalpy_kcal_per_mol": 85.1}
{"bond": "C-H", "radicals_formed": "[CH2]OCOC(=O)C(N)OC + [H]", "bond_dissociation_enthalpy_kcal_per_mol": 98.2}
{"bond": "C-H", "radicals_formed": "CO[CH]OC(=O)C(N)OC + [H]", "bond_dissociation_enthalpy_kcal_per_mol": 98.0}
{"bond": "C-H", "radicals_formed": "COCOC(=O)[C](N)OC + [H]", "bond_dissociation_enthalpy_kcal_per_mol": 81.7}
{"bond": "N-H", "radicals_formed": "COCOC(=O)C([NH])OC + [H]", "bond_dissociation_enthalpy_kcal_per_mol": 103.0}
{"bond": "C-H", "radicals_formed": "[CH2]OC(N)C(=O)OCOC + [H]", "bond_dissociation_enthalpy_kcal_per_mol": 96.8}

### O=C(NO)NO

{"bond": "N-H", "radicals_formed": "O=C([N]O)NO + [H]", "bond_dissociation_enthalpy_kcal_per_mol": 82.4}
{"bond": "O-H", "radicals_formed": "[O]NC(=O)NO + [H]", "bond_dissociation_enthalpy_kcal_per_mol": 77.2}